# Calculated isomers of C9H16O3 (gas phase, 298.15 K, ±0.2 kcal/mol)

| isomer | ΔH relative to the lowest isomer listed (kcal/mol) |
| --- | --- |
| CO/C=C/C(=O)OCC(C)(C)C | 0.0 |
| CO/C=C\C(=O)OCC(C)(C)C | 4.9 |